**Computed tautomeric equilibria (gas phase, 298.15 K, ±0.5 kcal/mol)**

tautomer A: tautomer B, ΔH (A to B) (kcal/mol), ΔG (A to B) (kcal/mol)
O=S(=O)(O)OCC=CC=C(O)O: O=C(O)CC=CCOS(=O)(=O)O, -25.0, -23.8
O=CCC=CC=C(O)OO: O=CCC=CCC(=O)OO, -22.3, -22.6
O=C(CC=CC=CO)OO: O=CCC=CCC(=O)OO, -3.6, -3.9
OC=CC=CC=C(O)OO: O=CCC=CCC(=O)OO, -24.2, -23.9
OC=CC=CCC(F)(F)F: O=CCC=CCC(F)(F)F, -3.6, -4.0
OC=CC=CCC1CC1: O=CCC=CCC1CC1, -4.0, -4.4
O=CCC=CC=CO: O=CCC=CCC=O, -3.8, -4.9
OC=CC=CC=CO: O=CCC=CCC=O, -7.1, -7.8
OC=CC=CCS: O=CCC=CCS, -4.1, -4.3